## Calculated reaction enthalpies from bond strengths (gas phase, 298.15 K, bond dissociation enthalpies in kJ/mol, ±2 kJ/mol)

c1ccc2c(c1)CCS2 + chloromethane (CCl) -> methane (C) + Clc1ccc2c(c1)CCS2; broken H-C in c1ccc2c(c1)CCS2 473.3, C-Cl in chloromethane (CCl) 349.7; formed H-C in methane (C) 438.0, C-Cl in Clc1ccc2c(c1)CCS2 406.5; ΔH 823.0 - 844.5 = -21.5 kJ/mol

COCCC(=O)C=C(O)CF + hydrogen ([H][H]) -> CCC(=O)C=C(O)CF + methanol (CO); broken C-O in COCCC(=O)C=C(O)CF 357.6, H-H in hydrogen ([H][H]) 435.4; formed C-H in CCC(=O)C=C(O)CF 425.4, O-H in methanol (CO) 438.1; ΔH 793.0 - 863.5 = -70.5 kJ/mol

N#Cc1ccc(F)o1 + methane (C) -> acetonitrile (CC#N) + 2-fluorofuran (Fc1ccco1); broken C-C in N#Cc1ccc(F)o1 581.9, C-H in methane (C) 438.0; formed C-C in acetonitrile (CC#N) 511.7, C-H in 2-fluorofuran (Fc1ccco1) 506.6; ΔH 1019.9 - 1018.3 = 1.6 kJ/mol

COCC#CCC(=O)OC + hydrogen ([H][H]) -> methoxymethylacetylene (C#CCOC) + methyl acetate (COC(C)=O); broken C-C in COCC#CCC(=O)OC 497.4, H-H in hydrogen ([H][H]) 435.4; formed C-H in methoxymethylacetylene (C#CCOC) 556.2, C-H in methyl acetate (COC(C)=O) 412.1; ΔH 932.8 - 968.3 = -35.5 kJ/mol

CC(=O)c1cc(S)ccn1 + hydrogen ([H][H]) -> acetaldehyde (CC=O) + Sc1ccncc1; broken C-C in CC(=O)c1cc(S)ccn1 393.7, H-H in hydrogen ([H][H]) 435.4; formed C-H in acetaldehyde (CC=O) 372.9, C-H in Sc1ccncc1 448.7; ΔH 829.1 - 821.6 = 7.5 kJ/mol

CCOC(=O)CC(C)(C)C + hydrogen chloride (Cl) -> CC(C)(C)CC(=O)Cl + ethanol (CCO); broken C-O in CCOC(=O)CC(C)(C)C 416.2, Cl-H in hydrogen chloride (Cl) 431.1; formed C-Cl in CC(C)(C)CC(=O)Cl 351.8, O-H in ethanol (CCO) 438.5; ΔH 847.3 - 790.3 = 57.0 kJ/mol